## Isomers (calculated, gas phase, 298.15 K, machine-learned potential, ±0.9 kJ/mol)

### C5H9NO2

| isomer | ΔH relative to the lowest isomer listed (kJ/mol) |
| --- | --- |
| CC/C=N\CC(=O)O | 8.2 |
| CC/C=N/CC(=O)O | 0.0 |

### C6H9NO4

| isomer | ΔH relative to the lowest isomer listed (kJ/mol) |
| --- | --- |
| CO[C@H]1C[C@H](C(N)=O)C(=O)O1 | 0.0 |
| CO[C@H]1C[C@@H](C(N)=O)C(=O)O1 | 5.3 |

### C14H20BrN3O3SSi

| isomer | ΔH relative to the lowest isomer listed (kJ/mol) |
| --- | --- |
| C#Cn1cnc([C@](C)(C[N+](=O)[O-])[C@@H]2SCO[C@@H]2Br)c1[Si](C)(C)C | 20.9 |
| C#Cn1cnc([C@](C)(C[N+](=O)[O-])[C@H]2SCO[C@H]2Br)c1[Si](C)(C)C | 20.0 |
| C#Cn1cnc([C@](C)(C[N+](=O)[O-])[C@H]2SCO[C@@H]2Br)c1[Si](C)(C)C | 0.0 |
| C#Cn1cnc([C@](C)(C[N+](=O)[O-])[C@@H]2SCO[C@H]2Br)c1[Si](C)(C)C | 4.8 |

### C7H13FO3

| isomer | ΔH relative to the lowest isomer listed (kJ/mol) |
| --- | --- |
| CC(=O)C[C@H](O)[C@@H](O)CCF | 1.5 |
| CC(=O)C[C@H](O)[C@H](O)CCF | 0.0 |